Reaction thermochemistry, computed (gas phase, 298.15 K, ±0.02 eV):

reaction: type; reaction enthalpy (eV); Gibbs energy of reaction (eV)
CC(=O)CCOC=CS + ClCl (chlorine) → CC(=O)C(Cl)COC=CS + Cl (hydrogen chloride): chlorination of a saturated carbon; -1.135; -1.126
CC=COCC#N + O (water) → CCC(O)OCC#N: addition of water to the C=C bond; -0.741; -0.258
CC=COCF + [H][H] (hydrogen) → CCCOCF: hydrogenation of the C=C bond; -1.198; -0.805
CC=COCOC + Cl (hydrogen chloride) → CCC(Cl)OCOC: addition of hydrogen chloride to the C=C bond; -0.727; -0.238
CCC=COCSC + C (methane) → C=COCSC + CCC (propane): exchange of groups with methane; 0.169; 0.124
CCCOC=CP(C)C + C=CC=C (1,3-butadiene) → CCCOC1CC=CCC1P(C)C: Diels-Alder reaction with 1,3-butadiene; -1.511; -0.845